## Computed proton affinities (isolated molecules, 298.15 K, ±0.02 eV)

### CC(=O)OC1CCCC1N=[N+]=[N-]

ion formed,atom,proton affinity (eV)
CC(=[OH+])OC1CCCC1N=[N+]=[N-],O,9.013
CC(=O)[OH+]C1CCCC1N=[N+]=[N-],O,8.143

### CC(=O)OC1CCCC1OC(C)=O

ion formed,atom,proton affinity (eV)
CC(=O)OC1CCCC1OC(C)=[OH+],O,9.388

### CC(=O)OC1CCCC1P(C)(C)=O

ion formed,atom,proton affinity (eV)
CC(=O)OC1CCCC1P(C)(C)=[OH+],O,10.140

### CC(=O)OC1CCCC1S(C)(=O)=O

ion formed,atom,proton affinity (eV)
CC(=[OH+])OC1CCCC1S(C)(=O)=O,O,9.151
CC(=O)OC1CCCC1S(C)(=O)=[OH+],O,9.138